## Calculated electron affinities of radicals (gas phase, 298.15 K, ±0.5 kcal/mol)

| radical | anion | electron affinity (kcal/mol) |
| --- | --- | --- |
| CCC1CCC[C]1C(C)=O | CCC1CCC[C-]1C(C)=O | 35.1 |
| [CH2]C(=O)C1CCCC1CC | [CH2-]C(=O)C1CCCC1CC | 45.1 |